Conformers, calculated (gas phase, atoms numbered as in the SMILES, hydrogens last, ±0.1 kcal/mol)

**N#Cc1ccc([C@@H]2C(=O)N[C@H]2S)cc1**

| conformer | shape | ΔE (kcal/mol) |
| --- | --- | --- |
| 1 | C5-C6-C7-C8 155°; N10-C11-S12-H20 57° | 0.00 |
| 2 | C5-C6-C7-C8 147°; N10-C11-S12-H20 -85° | 0.56 |
| 3 | C5-C6-C7-C8 43°; N10-C11-S12-H20 -85° | 1.00 |
| 4 | C5-C6-C7-C8 43°; N10-C11-S12-H20 -162° | 1.40 |
| 5 | C5-C6-C7-C8 152°; N10-C11-S12-H20 -161° | 1.49 |

**O=[N+]([O-])c1ccc(/C=C/c2cccc([SiH3])c2)cc1**

| conformer | shape | ΔE (kcal/mol) |
| --- | --- | --- |
| 1 | O1-N2-C4-C5 178°; C6-C7-C8-C9 0°; C8-C9-C10-C11 1° | 0.00 |
| 2 | O1-N2-C4-C5 -178°; C6-C7-C8-C9 -13°; C8-C9-C10-C11 -10° | 0.01 |
| 3 | O1-N2-C4-C5 2°; C6-C7-C8-C9 180°; C8-C9-C10-C11 178° | 0.04 |
| 4 | O1-N2-C4-C5 -179°; C6-C7-C8-C9 170°; C8-C9-C10-C11 164° | 0.07 |
| 5 | O1-N2-C4-C5 0°; C6-C7-C8-C9 168°; C8-C9-C10-C11 166° | 0.11 |

**O=[N+]([O-])c1ccc(/C=C\c2cccc([SiH3])c2)cc1**

| conformer | shape | ΔE (kcal/mol) |
| --- | --- | --- |
| 1 | O1-N2-C4-C5 1°; C6-C7-C8-C9 -41°; C8-C9-C10-C11 141° | 0.00 |
| 2 | O1-N2-C4-C5 -179°; C6-C7-C8-C9 -140°; C8-C9-C10-C11 -143° | 0.03 |
| 3 | O1-N2-C4-C5 179°; C6-C7-C8-C9 39°; C8-C9-C10-C11 42° | 0.17 |
| 4 | O1-N2-C4-C5 -180°; C6-C7-C8-C9 38°; C8-C9-C10-C11 43° | 0.20 |
| 5 | O1-N2-C4-C5 1°; C6-C7-C8-C9 142°; C8-C9-C10-C11 -39° | 0.22 |